## Computed isomers of C9H9FO2 (gas phase, 298.15 K, ±0.2 kcal/mol)

isomer: relative enthalpy (kcal/mol)
- CO[C@H]1O[C@H]1c1ccc(F)cc1: 0.9
- CO[C@H]1O[C@@H]1c1ccc(F)cc1: 0.0